Heats of reaction (computed, isolated molecules, 298.15 K, ±3 kJ/mol)

| reaction | ΔH (kJ/mol) | Gibbs energy of reaction (kJ/mol) |
| --- | --- | --- |
| COc1ccc(F)cc1 + nitric acid, O[N+](=O)[O-] = COc1ccc(F)c([N+](=O)[O-])c1 + water, O | -99.8 | -94.1 |